Enthalpies of isomers of C16H26N6O (calculated, gas phase, 298.15 K, from a machine-learned potential, ±0.3 kcal/mol)

{"isomer": "CC(C)C(C)(C)OCn1nc(NN)c2cc(/C=C/NN)ccc21", "delta_h_relative_to_the_lowest_isomer_listed_kcal_per_mol": 0.0}
{"isomer": "CC(C)C(C)(C)OCn1nc(NN)c2cc(/C=C\\NN)ccc21", "delta_h_relative_to_the_lowest_isomer_listed_kcal_per_mol": 1.8}